Bond lengths and angles, calculated (isolated molecules, atoms numbered as in the SMILES, hydrogens last)

C[S@](=O)/C=C\c1ccco1:

bond: length (Å)
C1-S2: 1.803
S2=O3: 1.482
S2-C4: 1.784
C4=C5: 1.341
C5-C6: 1.439
C6:C7: 1.365
C7:C8: 1.426
C8:C9: 1.356
C9:O10: 1.359
O10:C6: 1.365

angle: value (degrees)
C1-S2-O3: 106.4
C1-S2-C4: 96.3
O3-S2-C4: 104.7
S2-C4-C5: 128.2
C4-C5-C6: 128.0
C5-C6-C7: 131.2
C5-C6-O10: 119.0
C7-C6-O10: 109.8
C6-C7-C8: 106.5
C7-C8-C9: 106.0
C8-C9-O10: 110.7
C9-O10-C6: 106.9

O=C(N[C@]12CCNC[C@H]1COC2)c1ccccc1:

bond: length (Å)
O1=C2: 1.221
C2-N3: 1.360
N3-C4: 1.455
C4-C5: 1.533
C5-C6: 1.518
C6-N7: 1.459
N7-C8: 1.452
C8-C9: 1.522
C9-C10: 1.528
C10-O11: 1.429
O11-C12: 1.421
C2-C13: 1.498
C13:C14: 1.395
C14:C15: 1.390
C15:C16: 1.390
C16:C17: 1.392
C17:C18: 1.388
C9-C4: 1.536
C18:C13: 1.394
C12-C4: 1.526

angle: value (degrees)
O1-C2-N3: 122.6
O1-C2-C13: 121.7
N3-C2-C13: 115.7
C2-N3-C4: 122.8
N3-C4-C5: 112.0
N3-C4-C9: 109.2
N3-C4-C12: 113.2
C5-C4-C9: 111.0
C5-C4-C12: 110.8
C9-C4-C12: 100.0
C4-C5-C6: 111.7
C5-C6-N7: 108.9
C6-N7-C8: 110.9
N7-C8-C9: 110.3

COCCCl:

bond: length (Å)
C1-O2: 1.410
O2-C3: 1.407
C3-C4: 1.510
C4-Cl5: 1.781

angle: value (degrees)
C1-O2-C3: 111.5
O2-C3-C4: 106.9
C3-C4-Cl5: 109.4

N#C[C@H]1C[C@H](OCCCC[C@H]2C[C@H](C(F)(F)F)CN2)[C@H]1SCN:

bond: length (Å)
N1#C2: 1.157
C2-C3: 1.456
C3-C4: 1.556
C4-C5: 1.544
C5-O6: 1.393
O6-C7: 1.427
C7-C8: 1.516
C8-C9: 1.531
C9-C10: 1.529
C10-C11: 1.521
C11-C12: 1.557
C12-C13: 1.534
C13-C14: 1.498
C14-F15: 1.349
C14-F16: 1.338
C14-F17: 1.342
C13-C18: 1.535
C18-N19: 1.456
C5-C20: 1.531
C20-S21: 1.787
S21-C22: 1.809
C22-N23: 1.452
C20-C3: 1.565
N19-C11: 1.472

angle: value (degrees)
N1-C2-C3: 179.5
C2-C3-C4: 113.4
C2-C3-C20: 114.3
C4-C3-C20: 87.5
C3-C4-C5: 88.3
C4-C5-O6: 119.4
C4-C5-C20: 89.1
O6-C5-C20: 114.1
C5-O6-C7: 114.2
O6-C7-C8: 109.1
C7-C8-C9: 114.6
C8-C9-C10: 117.4
C9-C10-C11: 116.2
C10-C11-C12: 111.9